# Computed bond lengths and angles (gas phase, atoms numbered as in the SMILES, hydrogens last)

## C/N=C(\COC)C[S@](C)=O

bond	length (Å)
C1-N2	1.458
N2=C3	1.275
C3-C4	1.508
C4-O5	1.406
O5-C6	1.412
C3-C7	1.497
C7-S8	1.831
S8-C9	1.793
S8=O10	1.486
C1-H11	1.092
C1-H12	1.086
C1-H13	1.092
C4-H14	1.095
C4-H15	1.097
C6-H16	1.086
C6-H17	1.092
C6-H18	1.094
C7-H19	1.086
C7-H20	1.088
C9-H21	1.088
C9-H22	1.089
C9-H23	1.087

angle	value (degrees)
C1-N2-C3	117.8
N2-C3-C4	124.8
N2-C3-C7	118.1
C4-C3-C7	117.0
C3-C4-O5	110.0
C4-O5-C6	111.7
C3-C7-S8	110.7
C7-S8-C9	96.8
C7-S8-O10	107.8
C9-S8-O10	106.3

## C/N=C(/COC)S(C)(=O)=O

bond	length (Å)
C1-N2	1.455
N2=C3	1.261
C3-C4	1.502
C4-O5	1.412
O5-C6	1.414
C3-S7	1.828
S7-C8	1.764
S7=O9	1.434
S7=O10	1.434
C1-H11	1.088
C1-H12	1.086
C1-H13	1.088
C4-H14	1.094
C4-H15	1.092
C6-H16	1.093
C6-H17	1.086
C6-H18	1.093
C8-H19	1.086
C8-H20	1.087
C8-H21	1.088

angle	value (degrees)
C1-N2-C3	124.3
N2-C3-C4	121.0
N2-C3-S7	126.2
C4-C3-S7	112.8
C3-C4-O5	107.2
C4-O5-C6	111.7
C3-S7-C8	103.1
C3-S7-O9	106.7
C3-S7-O10	108.6
C8-S7-O9	108.6
C8-S7-O10	108.6
O9-S7-O10	119.9